Computed isomers (isolated molecules, 298.15 K)

C11H10N2O (±1 kJ/mol)

isomer,enthalpy above the lowest of these (kJ/mol)
C=C[C@@H](C#N)O/C=C/c1ccncc1,0.0
C=C[C@@H](C#N)O/C=C\c1ccncc1,0.9

C12H13NO2 (±1 kJ/mol)

isomer,enthalpy above the lowest of these (kJ/mol)
C=C(C)[C@@H]1C[C@H]1c1ccc([N+](=O)[O-])cc1,0.0
C=C(C)[C@@H]1C[C@@H]1c1ccc([N+](=O)[O-])cc1,0.1

C6H4N2O4 (±2 kJ/mol)

isomer,enthalpy above the lowest of these (kJ/mol)
O=C(O)c1cccc([N+](=O)[O-])n1,0.0
O=C(O)c1ccc([N+](=O)[O-])cn1,2.8
O=C(O)c1cc([N+](=O)[O-])ccn1,4.0
O=C(O)c1ccc([N+](=O)[O-])nc1,6.2
O=C(O)c1cncc([N+](=O)[O-])c1,8.3
O=C(O)c1ccnc([N+](=O)[O-])c1,8.5
O=C(O)c1cnccc1[N+](=O)[O-],33.8
O=C(O)c1ccncc1[N+](=O)[O-],34.6
O=Cc1cc(O)nc([N+](=O)[O-])c1,57.5
O=NOc1ccc([N+](=O)[O-])cc1,292.9
O=[N+]([O-])c1cccc([N+](=O)[O-])c1,301.2
O=[N+]([O-])c1ccccc1[N+](=O)[O-],336.4

C6H9NO3 (±1.9 kJ/mol)

isomer,enthalpy above the lowest of these (kJ/mol)
CC(=O)C(=N)CCC(=O)O,0.0
CC(=O)CC(=N)OC(C)=O,17.4
CC(=O)OCC(=N)[C@@H]1CO1,159.4

C8H10N2O (±2 kJ/mol)

isomer,enthalpy above the lowest of these (kJ/mol)
C=C(C)c1ccc(C(N)=O)[nH]1,0.0
Oc1cncc2c1NCCC2,22.4
CC(=O)c1ncccc1CN,43.9
CC(=O)c1cncc(CN)c1,48.9
NCNc1cccc(C=O)c1,56.3
CC(C)(C)c1nc(C#N)co1,68.2
C=C(C)c1ccnc(OC)n1,86.3
CC(=O)c1ccccc1NN,98.0
CC(=O)c1cc(C2CC2)[nH]n1,144.3
COC/N=C/c1ccncc1,144.7
COc1ccc(/C=N/N)cc1,170.1
CC(C)(C)C#Cc1cnon1,391.6

C20H34N2O2 (±1.4 kJ/mol)

isomer,enthalpy above the lowest of these (kJ/mol)
CC(=O)N[C@@H]1CCC[C@@H]1C(=O)N[C@@H]1CCC[C@H]2CCCCCC[C@H]21,0.0
CC(=O)N[C@@H]1CCC[C@@H]1C(=O)N[C@@H]1CCC[C@@H]2CCCCCC[C@H]21,2.4
CC(=O)N[C@@H]1CCC[C@@H]1C(=O)N[C@@H]1CCC[C@@H]2CCCCCC[C@@H]21,7.5
CC(=O)N[C@@H]1CCC[C@@H]1C(=O)N[C@H]1CCC[C@@H]2CCCCCC[C@@H]21,28.4

C11H16 (±2 kJ/mol)

isomer,enthalpy above the lowest of these (kJ/mol)
C=C(C)/C=C/[C@@H]1C[C@@H]1C(=C)C,0.0
C=CC/C=C/[C@@H]1C[C@@H]1C(=C)C,32.1
C=C(C)[C@@H]1C[C@@H]1/C=C/C1CC1,52.8

C14H13F3 (±1.1 kJ/mol)

isomer,enthalpy above the lowest of these (kJ/mol)
FC(F)(F)[C@H]1C=C[C@@H](Cc2ccccc2)C=C1,0.0
FC(F)(F)[C@H]1C=C[C@H](Cc2ccccc2)C=C1,1.2